Tautomers, calculated (isolated molecules, 298.15 K, ±0.6 kcal/mol):

tautomer A,tautomer B,ΔH (A to B) (kcal/mol),ΔG (A to B) (kcal/mol)
CSC1=C(O)OC(c2ccccc2)C1,CSC1CC(c2ccccc2)OC1=O,-20.6,-20.3
C=c1ccc(=C2CCON2)cc1,Cc1ccc(C2=NOCC2)cc1,-34.6,-35.6
C#CC1CCC(CC#N)=C1O,C#CC1CCC(CC#N)C1=O,-8.0,-7.7
C#CC1=C(O)C(CC#N)CC1,C#CC1CCC(CC#N)C1=O,-2.5,-2.3
OCCN=C(O)Nc1ccccc1,O=C(NCCO)Nc1ccccc1,-14.3,-14.9
OCCNC(O)=Nc1ccccc1,O=C(NCCO)Nc1ccccc1,-13.6,-13.5
C=CC1C=C(O)N(OC)CC1,C=CC1CCN(OC)C(=O)C1,-18.3,-18.0
Nc1ccc(C2=CCC=CC2=O)cc1,Nc1ccc(C2C=CC=CC2=O)cc1,4.7,4.7
N=C1C=CC(=C2CC=CC=C2O)C=C1,Nc1ccc(C2C=CC=CC2=O)cc1,-26.6,-26.9
Nc1ccc(-c2ccccc2O)cc1,Nc1ccc(C2C=CC=CC2=O)cc1,22.9,22.5
Nc1ccc(C2=CC=CCC2=O)cc1,Nc1ccc(C2C=CC=CC2=O)cc1,3.7,4.0
S=C1C=CC=C(c2ccccc2)C1Cl,Sc1cccc(-c2ccccc2)c1Cl,-25.3,-25.6
COCNC(=C(O)O)c1ccco1,COCNC(C(=O)O)c1ccco1,-14.8,-14.9